**Computed isomers (gas phase, 298.15 K)**

**C5H8OS (±0.007 eV)**

{"isomer": "C1CO[C@H]2S[C@H]2C1", "enthalpy_above_the_lowest_of_these_ev": 0.000}
{"isomer": "C1CO[C@H]2S[C@@H]2C1", "enthalpy_above_the_lowest_of_these_ev": 1.456}

**C11H17FSi (±0.02 eV)**

{"isomer": "C[Si](C)(C)C[C@H](F)c1ccccc1", "enthalpy_above_the_lowest_of_these_ev": 0.000}
{"isomer": "C[Si](C)(C)CCc1ccc(F)cc1", "enthalpy_above_the_lowest_of_these_ev": 0.087}
{"isomer": "C[Si](C)(C)[C@H](CF)c1ccccc1", "enthalpy_above_the_lowest_of_these_ev": 0.110}
{"isomer": "C[Si](C)(C)[C@H](F)Cc1ccccc1", "enthalpy_above_the_lowest_of_these_ev": 0.256}
{"isomer": "CCC[Si@](C)(CF)c1ccccc1", "enthalpy_above_the_lowest_of_these_ev": 0.668}
{"isomer": "CC(C)(C)[SiH2]Cc1ccc(F)cc1", "enthalpy_above_the_lowest_of_these_ev": 1.010}

**C10H11NO2S (±0.01 eV)**

{"isomer": "CC(=O)CCC(=O)/N=C/c1cccs1", "enthalpy_above_the_lowest_of_these_ev": 0.000}
{"isomer": "CC(=O)CCC(=O)/N=C\\c1cccs1", "enthalpy_above_the_lowest_of_these_ev": 0.053}